Computed geometry (gas phase, Å, at the energy minimum)

15
C3H5ClN2O4
N 0.6411 -0.8509 1.1127
O -2.5996 2.0739 -1.8764
C 0.3298 -0.1824 -0.0259
C -0.5994 1.7961 -0.7730
H 1.0825 -2.6966 1.9186
H 0.6686 -0.3198 1.9651
C 1.3060 -2.0998 1.0436
O 0.3832 -0.6101 -1.1457
O -2.5129 0.4863 -0.3914
H -0.6169 2.8473 -0.5148
H -0.0823 1.6043 -1.7074
H 1.0161 -2.6069 0.1321
N -2.0391 1.4057 -1.0257
Cl 3.0996 -1.9335 0.9951
O -0.0767 1.0866 0.2931

Structure: O=C(NCCl)OC[N+](=O)[O-]

20
C6H10FNO2
F -1.7792 -2.4498 -3.3337
H 1.4361 0.7485 3.1812
C -0.0759 -1.0740 -1.1321
N -0.4536 -0.7851 -2.4204
C 0.7012 2.2062 1.6754
H 0.2175 -2.5582 -3.1721
H 1.5772 2.0749 1.0579
H 1.1412 -0.4150 1.0668
H -0.9915 0.0532 -2.5513
C 0.6151 1.4096 2.9466
H 0.1392 1.8631 3.8015
C 0.0722 -0.2038 1.0330
C -0.2496 1.0497 1.7713
O 0.4327 -2.1067 -0.7760
H -1.3013 1.2861 1.8478
H -0.4578 -1.0666 1.4336
O -0.3232 -0.0197 -0.3406
C -0.5428 -1.8134 -3.3812
H -0.4435 -1.4005 -4.3806
H 0.2857 3.2014 1.6727

Structure: O=C(NCF)OCC1CC1

13
C3H5F2NO2
N 0.0022 1.0628 0.4852
O -0.6189 -0.2878 -1.1628
H -1.3531 -1.5869 -2.4868
O 0.7369 -1.1016 0.4727
H -0.6479 1.6787 0.0307
H 1.3026 0.7268 2.0235
F 0.6231 -1.3943 -2.6799
F -0.5305 1.1253 2.7327
C -0.4697 -1.4858 -1.8662
C 0.1050 -0.2031 -0.0095
C 0.4572 1.3646 1.7885
H 0.7124 2.4177 1.8565
H -0.3194 -2.3165 -1.1847

Structure: O=C(NCF)OCF